**Enthalpies of isomers of C11H18N4O2S2, calculated (isolated molecules, 298.15 K, machine-learned potential, ±0.013 eV)**

isomer	ΔH relative to the lowest isomer listed (eV)
CS[C@H]1NC[C@@H](/C=C/c2cnc[nH]2)C[C@@H]1S(N)(=O)=O	0.038
CS[C@H]1NC[C@H](/C=C\c2cnc[nH]2)C[C@H]1S(N)(=O)=O	0.029
CS[C@H]1NC[C@H](/C=C\c2cnc[nH]2)C[C@@H]1S(N)(=O)=O	0.009
CS[C@H]1NC[C@H](/C=C/c2cnc[nH]2)C[C@H]1S(N)(=O)=O	0.000